Reaction energies, computed (gas phase, 298.15 K, ±0.6 kcal/mol)

reaction: type | heat of reaction (kcal/mol)
O=C(O)c1noc(O)n1 + methylamine, CN = CNC(=O)c1noc(O)n1 + water, O: condensation of the acid with methylamine | -11.3
O=C(O)c1noc(O)n1 = Oc1ncno1 + carbon dioxide, O=C=O: loss of carbon dioxide | -11.3
O=C(O)c1noc(O)n1 + methanol, CO = COC(=O)c1noc(O)n1 + water, O: esterification with methanol | -5.5
C=CC1C=CC(S)C=C1 + hydrogen, [H][H] = CCC1C=CC(S)C=C1: hydrogenation of the C=C bond | -30.9
C=CC1C=CC(S)C=C1 + methane, C = ethylene, C=C + CC1C=CC(S)C=C1: exchange of groups with methane | 4.6
C=CC1C=CC(S)C=C1 + bromine, BrBr = C=CC1C=CC(S)C(Br)C1Br: addition of bromine to the C=C bond | -26.6
C=CC1C=CC(S)C=C1 + chlorine, ClCl = C=CC1(Cl)C=CC(S)C=C1 + hydrogen chloride, Cl: chlorination of a saturated carbon | -30.7
C=CC1C=CC(S)C=C1 + bromine, BrBr = SC1C=CC(C(Br)CBr)C=C1: addition of bromine to the C=C bond | -29.5
C=CC1C=CC(S)C=C1 + chlorine, ClCl = C=CC1C=CC(S)(Cl)C=C1 + hydrogen chloride, Cl: chlorination of a saturated carbon | -28.5
C=CC1C=CC(S)C=C1 + hydrogen chloride, Cl = SC1C=CC(CCCl)C=C1: addition of hydrogen chloride to the C=C bond | -14.9
C=CC1C=CC(S)C=C1 + hydrogen chloride, Cl = C=CC1C=CC(S)C(Cl)C1: addition of hydrogen chloride to the C=C bond | -13.5
NCc1csc(S)n1 + nitric acid, O[N+](=O)[O-] = NCc1nc(S)sc1[N+](=O)[O-] + water, O: nitration of the aromatic ring with nitric acid | -23.9
NCc1csc(S)n1 + chlorine, ClCl = NC(Cl)c1csc(S)n1 + hydrogen chloride, Cl: chlorination of a saturated carbon | -33.5
NCc1csc(S)n1 + chlorine, ClCl = NCc1nc(S)sc1Cl + hydrogen chloride, Cl: chlorination of the aromatic ring | -23.6
NCc1csc(S)n1 + methane, C = methylamine, CN + Cc1csc(S)n1: exchange of groups with methane | 4.3
O=CC(O)C(O)CO + methylamine, CN = CN=CC(O)C(O)CO + water, O: imine formation with methylamine | -5.3
O=CC(O)C(O)CO + chlorine, ClCl = O=CC(O)(Cl)C(O)CO + hydrogen chloride, Cl: chlorination of a saturated carbon | -31.9
O=CC(O)C(O)CO = C=C(O)C(O)C=O + water, O: loss of water | 6.8
O=CC(O)C(O)CO = O=CC(O)=CCO + water, O: loss of water | 5.6
O=CC(O)C(O)CO + methane, C = CC(O)C(O)C=O + methanol, CO: exchange of groups with methane | 7.2
O=CC(O)C(O)CO + water, O = OCC(O)C(O)C(O)O: hydration of the carbonyl group | -8.3
O=CC(O)C(O)CO + hydrogen peroxide, OO = O=C(O)C(O)C(O)CO + water, O: oxidation of the C(=O)-H group with hydrogen peroxide | -86.6
O=CC(O)C(O)CO + methanol, CO = COC(O)C(O)C(O)CO: addition of methanol to the carbonyl group | -12.3
CC(C)CC(CN)=NO + hydrogen, [H][H] = CC(C)CC(CN)NO: hydrogenation of the C=N bond | -11.8
CC(C)CC(CN)=NO + methane, C = isobutane, CC(C)C + CC(CN)=NO: exchange of groups with methane | 2.1
CC(C)CC(CN)=NO + methane, C = propane, CCC + CCC(CN)=NO: exchange of groups with methane | 4.7
CC(C)CC(CN)=NO + chlorine, ClCl = CC(CCl)CC(CN)=NO + hydrogen chloride, Cl: chlorination of a saturated carbon | -28.1
CC(C)CC(CN)=NO + chlorine, ClCl = CC(C)(Cl)CC(CN)=NO + hydrogen chloride, Cl: chlorination of a saturated carbon | -32.3
Sc1ccnc(S)n1 + chlorine, ClCl = Sc1cc(Cl)nc(S)n1 + hydrogen chloride, Cl: chlorination of the aromatic ring | -30.3
Sc1ccnc(S)n1 + nitric acid, O[N+](=O)[O-] = O=[N+]([O-])c1cc(S)nc(S)n1 + water, O: nitration of the aromatic ring with nitric acid | -26.0
Sc1ccnc(S)n1 + chlorine, ClCl = Sc1ncc(Cl)c(S)n1 + hydrogen chloride, Cl: chlorination of the aromatic ring | -27.2
Sc1ccnc(S)n1 + nitric acid, O[N+](=O)[O-] = O=[N+]([O-])c1cnc(S)nc1S + water, O: nitration of the aromatic ring with nitric acid | -25.5
C=CCN=CCC1CC1 + hydrogen, [H][H] = CCCN=CCC1CC1: hydrogenation of the C=C bond | -31.0
C=CCN=CCC1CC1 + bromine, BrBr = BrCC(Br)CN=CCC1CC1: addition of bromine to the C=C bond | -31.0
C=CCN=CCC1CC1 + water, O = OCCCN=CCC1CC1: addition of water to the C=C bond | -12.8
C=CCN=CCC1CC1 + methane, C = ethylene, C=C + CCN=CCC1CC1: exchange of groups with methane | 4.1
C=CCN=CCC1CC1 + 1,3-butadiene, C=CC=C = C1=CCC(CN=CCC2CC2)CC1: Diels-Alder reaction with 1,3-butadiene | -40.5
C=CCN=CCC1CC1 + methane, C = C=CCN=CC + methylcyclopropane, CC1CC1: exchange of groups with methane | 2.4
C=CCN=CCC1CC1 + hydrogen chloride, Cl = CC(Cl)CN=CCC1CC1: addition of hydrogen chloride to the C=C bond | -19.1
C=CCN=CCC1CC1 + chlorine, ClCl = C=CCN=CC(Cl)C1CC1 + hydrogen chloride, Cl: chlorination of a saturated carbon | -30.4
C#CC(O)C(O)C=O + chlorine, ClCl = C#CC(O)C(O)(Cl)C=O + hydrogen chloride, Cl: chlorination of a saturated carbon | -31.1
C#CC(O)C(O)C=O = C#CC(O)C(=O)C=O + hydrogen, [H][H]: loss of hydrogen from the alcohol | 23.9
C#CC(O)C(O)C=O + methylamine, CN = C#CC(O)C(O)C=NC + water, O: imine formation with methylamine | -7.1
C#CC(O)C(O)C=O + hydrogen, [H][H] = C#CC(O)C(O)CO: hydrogenation of the C=O bond | -18.5
C#CC(O)C(O)C=O + methane, C = C#CC(C)O + O=CCO: exchange of groups with methane | 6.0
C#CC(O)C(O)C=O + methane, C = acetylene, C#C + CC(O)C(O)C=O: exchange of groups with methane | 2.5
C#CC(O)C(O)C=O + hydrogen, [H][H] = C=CC(O)C(O)C=O: hydrogenation of the C#C bond to C=C | -43.4
C#CC(O)C(O)C=O + hydrogen cyanide, C#N = C#CC(O)C(O)C(O)C#N: addition of hydrogen cyanide to the carbonyl group | -13.1
OCC(CO)CF + chlorine, ClCl = OCC(CF)C(O)Cl + hydrogen chloride, Cl: chlorination of a saturated carbon | -32.6
OCC(CO)CF + methane, C = CC(CO)CF + methanol, CO: exchange of groups with methane | 6.4
OCC(CO)CF + methane, C = CCF + OCCCO: exchange of groups with methane | 3.5
OCC(CO)CF = C=C(CO)CF + water, O: loss of water | 10.0
OCC(CO)CF + chlorine, ClCl = OCC(CO)C(F)Cl + hydrogen chloride, Cl: chlorination of a saturated carbon | -31.0
OCC(CO)CF = O=CC(CO)CF + hydrogen, [H][H]: loss of hydrogen from the alcohol | 18.4
O=COc1cscc1S + hydrogen peroxide, OO = O=C(O)Oc1cscc1S + water, O: oxidation of the C(=O)-H group with hydrogen peroxide | -80.6
O=COc1cscc1S + water, O = formic acid, O=CO + Oc1cscc1S: hydrolysis of the C(=O)-O bond | -3.2
O=COc1cscc1S + chlorine, ClCl = O=COc1c(S)csc1Cl + hydrogen chloride, Cl: chlorination of the aromatic ring | -24.3
O=COc1cscc1S + nitric acid, O[N+](=O)[O-] = O=COc1csc([N+](=O)[O-])c1S + water, O: nitration of the aromatic ring with nitric acid | -26.4
O=COc1cscc1S + nitric acid, O[N+](=O)[O-] = O=COc1c(S)csc1[N+](=O)[O-] + water, O: nitration of the aromatic ring with nitric acid | -22.5
O=COc1cscc1S + chlorine, ClCl = O=COc1csc(Cl)c1S + hydrogen chloride, Cl: chlorination of the aromatic ring | -25.2
CC(=O)OCC(N)=O + chlorine, ClCl = CC(=O)OC(Cl)C(N)=O + hydrogen chloride, Cl: chlorination of a saturated carbon | -26.3
CC(=O)OCC(N)=O + water, O = acetic acid, CC(=O)O + NC(=O)CO: hydrolysis of the C(=O)-O bond | 1.5
CC(=O)OCC(N)=O + methane, C = ethane, CC + NC(=O)COC=O: exchange of groups with methane | 10.2
CC(=O)OCC(N)=O + water, O = CC(=O)OCC(=O)O + ammonia, N: hydrolysis of the C(=O)-N bond | 2.1
CC(=O)OCC(N)=O + methane, C = ethyl acetate, CCOC(C)=O + formamide, NC=O: exchange of groups with methane | 6.4
CC(=O)OCC(N)=O + chlorine, ClCl = NC(=O)COC(=O)CCl + hydrogen chloride, Cl: chlorination of a saturated carbon | -23.1
N=C(CF)CC1CO1 + methane, C = CC(=N)CC1CO1 + fluoromethane, CF: exchange of groups with methane | 4.6
N=C(CF)CC1CO1 + hydrogen, [H][H] = NC(CF)CC1CO1: hydrogenation of the C=N bond | -22.2
N=C(CF)CC1CO1 + methane, C = CC(=N)CF + methyloxirane, CC1CO1: exchange of groups with methane | 2.5
N=C(CF)CC1CO1 + chlorine, ClCl = N=C(CF)C(Cl)C1CO1 + hydrogen chloride, Cl: chlorination of a saturated carbon | -26.9
N=C(CF)CC1CO1 + chlorine, ClCl = N=C(CF)CC1(Cl)CO1 + hydrogen chloride, Cl: chlorination of a saturated carbon | -31.3
N=C(CF)CC1CO1 + water, O = N=C(CF)CC(O)CO: opening of the epoxide with water | -25.9